Tautomers (computed, isolated molecules, 298.15 K, from a machine-learned potential, ±0.02 eV)

tautomer A: tautomer B, ΔH (A to B) (eV), ΔG (A to B) (eV), B at equilibrium (%)
- C=C(O)NCC=CC(=O)C=C(N)O: CC(=O)NCC=CC(=O)CC(N)=O, -1.168, -1.247, >99
- CC(=O)NCC=CC(=O)C=C(N)O: CC(=O)NCC=CC(=O)CC(N)=O, -0.098, -0.141, >99
- CC(O)=NCC=CC(=O)CC(N)=O: CC(=O)NCC=CC(=O)CC(N)=O, -0.519, -0.551, >99
- CC(O)=NCC=CC(O)=CC(N)=O: CC(=O)NCC=CC(=O)CC(N)=O, -0.726, -0.796, >99
- C=C(O)NCC=CC(O)=CCO: CC(=O)NCC=CC(=O)CCO, -1.426, -1.467, >99
- CC(O)=NCC=CC(O)=CCO: CC(=O)NCC=CC(=O)CCO, -1.083, -1.081, >99
- C=C(O)NCC=CC(=O)CCO: CC(=O)NCC=CC(=O)CCO, -1.073, -1.107, >99
- CC(=O)NCC=CC(O)=CCO: CC(=O)NCC=CC(=O)CCO, -0.388, -0.390, >99
- CC(O)=NCC=CC(O)=CCc1ccccc1: CC(=O)NCC=CC(=O)CCc1ccccc1, -0.946, -0.924, >99
- CC(O)=NCC=CC(=O)CCc1ccccc1: CC(=O)NCC=CC(=O)CCc1ccccc1, -0.563, -0.579, >99
- CC(=O)NCC=CC(O)=CCc1ccccc1: CC(=O)NCC=CC(=O)CCc1ccccc1, -0.426, -0.383, >99
- C=C(O)NCC=CC(=O)CCc1ccccc1: CC(=O)NCC=CC(=O)CCc1ccccc1, -1.114, -1.090, >99
- C=C(O)NCC=CC(=O)CCl: CC(=O)NCC=CC(=O)CCl, -1.102, -1.131, >99
- C=C(O)NCC=CC(O)=CCl: CC(=O)NCC=CC(=O)CCl, -1.345, -1.381, >99
- CC(=O)NCC=CC(O)=CCl: CC(=O)NCC=CC(=O)CCl, -0.198, -0.195, >99
- CC(O)=NCC=CC(O)=CCl: CC(=O)NCC=CC(=O)CCl, -0.780, -0.801, >99
- CC(O)=NCC=CC(=O)CF: CC(=O)NCC=CC(=O)CF, -0.511, -0.590, >99
- CC(=O)NCC=CC(O)=CF: CC(=O)NCC=CC(=O)CF, -0.475, -0.497, >99
- C=C(O)NCC=CC(=O)CF: CC(=O)NCC=CC(=O)CF, -1.054, -1.092, >99
- C=C(O)NCC=CC(O)=CF: CC(=O)NCC=CC(=O)CF, -1.459, -1.532, >99
- CC(O)=NCC=CC(O)=CN: CC(=O)NCC=CC(=O)CN, -0.775, -0.803, >99
- CC(O)=NCC=CC(O)C=N: CC(=O)NCC=CC(=O)CN, -1.021, -1.081, >99
- CC(=O)NCC=CC(O)C=N: CC(=O)NCC=CC(=O)CN, -0.381, -0.419, >99
- C=C(O)NCC=CC(=O)CN: CC(=O)NCC=CC(=O)CN, -1.107, -1.113, >99